Calculated reaction thermochemistry (gas phase, 298.15 K, ±0.03 eV)

reaction	reaction enthalpy (eV)
CCC1CCC(=O)C(SC)C1 + methylamine (CN) → CCC1CCC(=NC)C(SC)C1 + water (O)	-0.034
CCC1CCC(=O)C(SC)C1 + methane (C) → ethane (CC) + CSC1CC(C)CCC1=O	0.094
CCC1CCC(=O)C(SC)C1 + water (O) → CCC1CCC(O)(O)C(SC)C1	-0.348
CCC1CCC(=O)C(SC)C1 + methanol (CO) → CCC1CCC(O)(OC)C(SC)C1	-0.512
CCC1CCC(=O)C(SC)C1 + hydrogen cyanide (C#N) → CCC1CCC(O)(C#N)C(SC)C1	-0.555
CCC1CCC(=O)C(SC)C1 + hydroxylamine (NO) → CCC1CCC(=NO)C(SC)C1 + water (O)	-0.491
CCC1CCC(=O)C(SC)C1 + chlorine (ClCl) → CSC1CC(CCCl)CCC1=O + hydrogen chloride (Cl)	-1.141
CCC1CCC(=O)C(SC)C1 + chlorine (ClCl) → CCC1CCC(=O)C(SCCl)C1 + hydrogen chloride (Cl)	-1.181